**Conformers of CC(C)(CF)[C@]1(NO)COC[C@H]1COc1nnns1, calculated (gas phase, atoms numbered as in the SMILES, hydrogens last, ±0.004 eV)**

conformer: shape | ΔE (eV)
1: C1-C2-C4-F5 -180°; C1-C2-C6-N7 168°; C2-C6-N7-O8 173°; C6-N7-O8-H29 126°; C11-C12-C13-O14 -62° | 0.000
2: C1-C2-C4-F5 -65°; C1-C2-C6-N7 51°; C2-C6-N7-O8 -75°; C6-N7-O8-H29 -127°; C11-C12-C13-O14 -60° | 0.069
3: C1-C2-C4-F5 -58°; C1-C2-C6-N7 50°; C2-C6-N7-O8 177°; C6-N7-O8-H29 127°; C11-C12-C13-O14 -178° | 0.098
4: C1-C2-C4-F5 -43°; C1-C2-C6-N7 -65°; C2-C6-N7-O8 176°; C6-N7-O8-H29 127°; C11-C12-C13-O14 -68° | 0.190
5: C1-C2-C4-F5 65°; C1-C2-C6-N7 89°; C2-C6-N7-O8 -70°; C6-N7-O8-H29 137°; C11-C12-C13-O14 -60° | 0.238